# Conformers of COC(=O)[C@]1(C(=O)[C@H]2C[C@H](C)CC[C@H]([N+](=O)[O-])N2)CCSC1 (computed, isolated molecules, atoms numbered as in the SMILES, hydrogens last, ±0.1 kcal/mol)

conformer: shape | ΔE (kcal/mol)
1: C1-O2-C3-O4 2°; O2-C3-C5-C6 -86°; C3-C5-C6-O7 149°; C5-C6-C8-C9 80°; C13-C14-N15-O16 68° | 0.00
2: C1-O2-C3-O4 5°; O2-C3-C5-C6 -76°; C3-C5-C6-O7 133°; C5-C6-C8-C9 110°; C13-C14-N15-O16 -110° | 0.88
3: C1-O2-C3-O4 0°; O2-C3-C5-C6 -83°; C3-C5-C6-O7 -146°; C5-C6-C8-C9 71°; C13-C14-N15-O16 -109° | 2.23
4: C1-O2-C3-O4 1°; O2-C3-C5-C6 42°; C3-C5-C6-O7 -130°; C5-C6-C8-C9 -121°; C13-C14-N15-O16 59° | 3.68
5: C1-O2-C3-O4 2°; O2-C3-C5-C6 -62°; C3-C5-C6-O7 107°; C5-C6-C8-C9 66°; C13-C14-N15-O16 61°; hydrogen bond N18-H···O17 2.05 Å | 3.81